Heats of reaction (computed, isolated molecules, 298.15 K, machine-learned potential, ±3 kJ/mol):

| reaction | reaction enthalpy (kJ/mol) | ΔG (kJ/mol) | log10 K |
| --- | --- | --- | --- |
| C=CC(N)CC(C=C)S(C)=O + BrBr (bromine) = C=CC(CC(N)C(Br)CBr)S(C)=O | -121.2 | -68.0 | 11.9 |
| C=CC(N)CC(C=C)S(C)=O + O (water) = C=CC(N)CC(CCO)S(C)=O | -37.9 | 16.0 | -2.8 |
| C=CC(N)CC(C=C)S(C)=O + ClCl (chlorine) = C=CC(N)CC(C=C)S(=O)CCl + Cl (hydrogen chloride) | -98.8 | -94.9 | 16.6 |
| C=CC(N)CC(C=C)S(C)=O + [H][H] (hydrogen) = C=CC(N)CC(CC)S(C)=O | -121.8 | -78.1 | 13.7 |
| C=CC(N)CC(C=C)S(C)=O + BrBr (bromine) = C=CC(N)CC(C(Br)CBr)S(C)=O | -105.6 | -52.9 | 9.3 |
| C=CC(N)CC(C=C)S(C)=O + Br (hydrogen bromide) = C=CC(CC(N)CCBr)S(C)=O | -65.0 | -19.9 | 3.5 |
| C=CC(N)CC(C=C)S(C)=O + C (methane) = C=CC(C)N + C=CC(C)S(C)=O | 14.7 | 5.1 | -0.9 |
| C=CC(N)CC(C=C)S(C)=O + ClCl (chlorine) = C=CC(N)CC(Cl)(C=C)S(C)=O + Cl (hydrogen chloride) | -111.8 | -103.8 | 18.2 |